## Conformers, computed (isolated molecules, atoms numbered as in the SMILES, hydrogens last, ±0.004 eV)

### C[C@H](CCC1CC1)C1CC1

conformer	shape	ΔE (eV)
1	C1-C2-C3-C4 63°; C2-C3-C4-C5 176°; C3-C4-C5-C6 154°; C1-C2-C8-C9 -152°	0.000
2	C1-C2-C3-C4 175°; C2-C3-C4-C5 -177°; C3-C4-C5-C6 83°; C1-C2-C8-C9 -147°	0.002
3	C1-C2-C3-C4 62°; C2-C3-C4-C5 177°; C3-C4-C5-C6 -155°; C1-C2-C8-C9 -153°	0.004
4	C1-C2-C3-C4 175°; C2-C3-C4-C5 -66°; C3-C4-C5-C6 -79°; C1-C2-C8-C9 -147°	0.008
5	C1-C2-C3-C4 65°; C2-C3-C4-C5 63°; C3-C4-C5-C6 -164°; C1-C2-C8-C9 -152°	0.009

### C[C@H](CCC1CC1)N=[N+]=[N-]

conformer	shape	ΔE (eV)
1	C1-C2-C3-C4 176°; C2-C3-C4-C5 -180°; C3-C4-C5-C6 -153°; C1-C2-N8-N9 -66°	0.000
2	C1-C2-C3-C4 175°; C2-C3-C4-C5 -178°; C3-C4-C5-C6 82°; C1-C2-N8-N9 -66°	0.006
3	C1-C2-C3-C4 -179°; C2-C3-C4-C5 -59°; C3-C4-C5-C6 -147°; C1-C2-N8-N9 -65°	0.011
4	C1-C2-C3-C4 64°; C2-C3-C4-C5 175°; C3-C4-C5-C6 155°; C1-C2-N8-N9 62°	0.036
5	C1-C2-C3-C4 63°; C2-C3-C4-C5 176°; C3-C4-C5-C6 -83°; C1-C2-N8-N9 62°	0.039

### C[C@H](CCC1CC1)OP(=O)(O)O

conformer	shape	ΔE (eV)
1	C1-C2-C3-C4 178°; C2-C3-C4-C5 -177°; C3-C4-C5-C6 83°; C1-C2-O8-P9 -112°; C2-O8-P9-O10 -55°	0.000
2	C1-C2-C3-C4 175°; C2-C3-C4-C5 178°; C3-C4-C5-C6 -154°; C1-C2-O8-P9 -94°; C2-O8-P9-O10 49°	0.027
3	C1-C2-C3-C4 61°; C2-C3-C4-C5 57°; C3-C4-C5-C6 146°; C1-C2-O8-P9 -100°; C2-O8-P9-O10 51°	0.035
4	C1-C2-C3-C4 180°; C2-C3-C4-C5 -63°; C3-C4-C5-C6 -150°; C1-C2-O8-P9 -94°; C2-O8-P9-O10 46°	0.047
5	C1-C2-C3-C4 179°; C2-C3-C4-C5 -175°; C3-C4-C5-C6 153°; C1-C2-O8-P9 -95°; C2-O8-P9-O10 49°	0.056